Computed conformers (isolated molecules, atoms numbered as in the SMILES, hydrogens last, ±0.4 kJ/mol):

C#CN(O)c1cc([C@H](O)[C@@]2(NO)SCC[C@@H]2F)ncn1

| conformer | shape | ΔE (kJ/mol) |
| --- | --- | --- |
| 1 | C2-N3-O4-H22 -178°; C2-N3-C5-C6 -2°; C6-C7-C8-O9 -159°; C7-C8-O9-H25 -28°; C7-C8-C10-N11 -63°; hydrogen bond O4-H···N20 1.92 Å; hydrogen bond O9-H···N18 2.03 Å | 0.0 |
| 2 | C2-N3-O4-H22 -173°; C2-N3-C5-C6 -8°; C6-C7-C8-O9 -91°; C7-C8-O9-H25 -75°; C7-C8-C10-N11 -47°; hydrogen bond O4-H···N20 1.91 Å | 6.4 |
| 3 | C2-N3-O4-H22 172°; C2-N3-C5-C6 10°; C6-C7-C8-O9 10°; C7-C8-O9-H25 -98°; C7-C8-C10-N11 75°; hydrogen bond O4-H···N20 1.91 Å | 9.3 |
| 4 | C2-N3-O4-H22 174°; C2-N3-C5-C6 7°; C6-C7-C8-O9 23°; C7-C8-O9-H25 163°; C7-C8-C10-N11 151°; hydrogen bond O4-H···N20 1.91 Å; hydrogen bond O9-H···O12 2.09 Å | 22.3 |

C[C@H](C[SiH3])OC(=O)Cc1ccc(Cl)cc1

| conformer | shape | ΔE (kJ/mol) |
| --- | --- | --- |
| 1 | C1-C2-C3-Si4 -171°; C1-C2-O5-C6 -80°; C2-O5-C6-O7 -4°; O5-C6-C8-C9 -80°; C6-C8-C9-C10 95° | 0.0 |
| 2 | C1-C2-C3-Si4 66°; C1-C2-O5-C6 -155°; C2-O5-C6-O7 -3°; O5-C6-C8-C9 -81°; C6-C8-C9-C10 -77° | 0.8 |
| 3 | C1-C2-C3-Si4 67°; C1-C2-O5-C6 -157°; C2-O5-C6-O7 -1°; O5-C6-C8-C9 -93°; C6-C8-C9-C10 -64° | 1.1 |
| 4 | C1-C2-C3-Si4 65°; C1-C2-O5-C6 -79°; C2-O5-C6-O7 -5°; O5-C6-C8-C9 -81°; C6-C8-C9-C10 -79° | 1.2 |
| 5 | C1-C2-C3-Si4 -79°; C1-C2-O5-C6 -160°; C2-O5-C6-O7 -1°; O5-C6-C8-C9 -73°; C6-C8-C9-C10 -76° | 1.5 |

C#CCC[C@H](O)c1ccccc1

| conformer | shape | ΔE (kJ/mol) |
| --- | --- | --- |
| 1 | C2-C3-C4-C5 -64°; C3-C4-C5-O6 -61°; C4-C5-O6-H19 179°; C4-C5-C7-C8 -97° | 0.0 |
| 2 | C2-C3-C4-C5 61°; C3-C4-C5-O6 -179°; C4-C5-O6-H19 -179°; C4-C5-C7-C8 -102° | 0.1 |
| 3 | C2-C3-C4-C5 -179°; C3-C4-C5-O6 -60°; C4-C5-O6-H19 -174°; C4-C5-C7-C8 -100° | 2.7 |
| 4 | C2-C3-C4-C5 -178°; C3-C4-C5-O6 62°; C4-C5-O6-H19 180°; C4-C5-C7-C8 95° | 4.2 |
| 5 | C2-C3-C4-C5 61°; C3-C4-C5-O6 -179°; C4-C5-O6-H19 57°; C4-C5-C7-C8 -97° | 5.3 |

CCN1C[C@H](Br)[C@](O)(S(=O)(=O)N[C@H]2S[C@@](O)(C(=O)OC)O[C@H]2Cl)C1

| conformer | shape | ΔE (kJ/mol) |
| --- | --- | --- |
| 1 | C1-C2-N3-C4 -70°; C5-C7-O8-H33 -179°; C5-C7-S9-O10 160°; C7-S9-N12-C13 -97°; S9-N12-C13-S14 117°; hydrogen bond O8-H···O10 2.18 Å; hydrogen bond N12-H···O18 2.09 Å | 0.0 |
| 2 | C1-C2-N3-C4 64°; C5-C7-O8-H33 176°; C5-C7-S9-O10 160°; C7-S9-N12-C13 82°; S9-N12-C13-S14 139° | 1.8 |
| 3 | C1-C2-N3-C4 79°; C5-C7-O8-H33 172°; C5-C7-S9-O10 -57°; C7-S9-N12-C13 83°; S9-N12-C13-S14 139°; hydrogen bond O16-H···O18 1.99 Å | 1.9 |
| 4 | C1-C2-N3-C4 -69°; C5-C7-O8-H33 -90°; C5-C7-S9-O10 -27°; C7-S9-N12-C13 105°; S9-N12-C13-S14 82°; hydrogen bond O8-H···O11 2.10 Å; hydrogen bond N12-H···O18 2.08 Å | 4.7 |
| 5 | C1-C2-N3-C4 -60°; C5-C7-O8-H33 -70°; C5-C7-S9-O10 -50°; C7-S9-N12-C13 -73°; S9-N12-C13-S14 104°; hydrogen bond N12-H···O18 2.14 Å | 6.7 |

CCN1C[C@H](Br)[C@](O)(S(=O)(=O)N[C@@H]2S[C@@](O)(C(=O)OC)O[C@@H]2Cl)C1

| conformer | shape | ΔE (kJ/mol) |
| --- | --- | --- |
| 1 | C1-C2-N3-C4 57°; C5-C7-O8-H33 175°; C5-C7-S9-O10 -47°; C7-S9-N12-C13 87°; S9-N12-C13-S14 -96°; hydrogen bond O16-H···O18 2.02 Å | 0.0 |
| 2 | C1-C2-N3-C4 -66°; C5-C7-O8-H33 -66°; C5-C7-S9-O10 80°; C7-S9-N12-C13 -78°; S9-N12-C13-S14 -136° | 1.6 |
| 3 | C1-C2-N3-C4 63°; C5-C7-O8-H33 -175°; C5-C7-S9-O10 164°; C7-S9-N12-C13 112°; S9-N12-C13-S14 -149°; hydrogen bond O8-H···O10 2.19 Å; hydrogen bond O16-H···O18 2.02 Å | 5.5 |
| 4 | C1-C2-N3-C4 -170°; C5-C7-O8-H33 -179°; C5-C7-S9-O10 -71°; C7-S9-N12-C13 -117°; S9-N12-C13-S14 -90°; hydrogen bond O8-H···O11 2.21 Å; hydrogen bond N12-H···O16 2.27 Å; hydrogen bond O16-H···O18 2.04 Å | 15.3 |
| 5 | C1-C2-N3-C4 -175°; C5-C7-O8-H33 175°; C5-C7-S9-O10 -167°; C7-S9-N12-C13 -128°; S9-N12-C13-S14 -86°; hydrogen bond O16-H···O18 2.01 Å | 17.5 |

O=C(N[C@]12CCCC[C@H]1CNCC2)[C@H]1CC[C@H]2CCOC[C@@]21Cl

| conformer | shape | ΔE (kJ/mol) |
| --- | --- | --- |
| 1 | O1-C2-N3-C4 3°; C2-N3-C4-C5 63°; O1-C2-C14-C15 17° | 0.0 |
| 2 | O1-C2-N3-C4 7°; C2-N3-C4-C5 -68°; O1-C2-C14-C15 177° | 6.3 |
| 3 | O1-C2-N3-C4 -2°; C2-N3-C4-C5 -65°; O1-C2-C14-C15 -13° | 10.3 |
| 4 | O1-C2-N3-C4 4°; C2-N3-C4-C5 -64°; O1-C2-C14-C15 -171° | 13.9 |